**Bond dissociation enthalpy by substituent (calculated, isolated molecules, 298.15 K, machine-learned potential, ±0.5 kcal/mol)**

substituent,molecule,product,bond dissociation enthalpy (kcal/mol)
nitro,O=C(NCF)NC[N+](=O)[O-],O=[C]NCF + [NH]C[N+](=O)[O-],95.3
fluoro,O=C(NCF)NCF,O=[C]NCF + [NH]CF,95.3
bromo,O=C(NCF)NCBr,O=[C]NCF + [NH]CBr,95.6
H,CNC(=O)NCF,C[NH] + O=[C]NCF,95.7
methyl,CCNC(=O)NCF,CC[NH] + O=[C]NCF,95.8
hydroxymethyl,O=C(NCF)NCCO,O=[C]NCF + [NH]CCO,96.0
mercapto,O=C(NCF)NCS,O=[C]NCF + [NH]CS,96.1
phenyl,O=C(NCF)NCc1ccccc1,O=[C]NCF + [NH]Cc1ccccc1,96.3
benzyl,O=C(NCF)NCCc1ccccc1,O=[C]NCF + [NH]CCc1ccccc1,97.3
methylsulfonyl,CS(=O)(=O)CNC(=O)NCF,CS(=O)(=O)C[NH] + O=[C]NCF,97.7
hydroxy,O=C(NCO)NCF,O=[C]NCF + [NH]CO,97.8
acetoxy,CC(=O)OCNC(=O)NCF,CC(=O)OC[NH] + O=[C]NCF,98.7

substituent,molecule,product,bond dissociation enthalpy (kcal/mol)
acetyl,CC(=O)C(C)(C)CO,[CH2]C(C)(CO)C(C)=O + [H],101.0
mercapto,CC(C)(S)CO,[CH2]C(C)(S)CO + [H],101.4
chloro,CC(C)(Cl)CO,[CH2]C(C)(Cl)CO + [H],101.4
hydroxymethyl,CC(C)(CO)CO,[CH2]C(C)(CO)CO + [H],101.5
formyl,CC(C)(C=O)CO,[CH2]C(C)(C=O)CO + [H],101.5
ethyl,CCC(C)(C)CO,[CH2]C(C)(CC)CO + [H],101.6
aminomethyl,CC(C)(CN)CO,[CH2]C(C)(CN)CO + [H],101.6
phenyl,CC(C)(CO)c1ccccc1,[CH2]C(C)(CO)c1ccccc1 + [H],101.8
dimethylamino,CN(C)C(C)(C)CO,[CH2]C(C)(CO)N(C)C + [H],101.9
cyclopropyl,CC(C)(CO)C1CC1,[CH2]C(C)(CO)C1CC1 + [H],102.7
nitro,CC(C)(CO)[N+](=O)[O-],[CH2]C(C)(CO)[N+](=O)[O-] + [H],102.8
cyano,CC(C)(C#N)CO,[CH2]C(C)(C#N)CO + [H],103.2